**Computed bond lengths and angles (isolated molecules, atoms numbered as in the SMILES, hydrogens last)**

C[C@@H]1[C@@H]2CCN[C@H]2CC[C@H]1S(=O)(=O)Nc1ccccc1:

bond     length (Å)
C1-C2    1.529
C2-C3    1.529
C3-C4    1.526
C4-C5    1.555
C5-N6    1.481
N6-C7    1.461
C7-C8    1.510
C8-C9    1.530
C9-C10   1.537
C10-S11  1.793
S11=O12  1.430
S11=O13  1.427
S11-N14  1.653
N14-C15  1.419
C15:C16  1.394
C16:C17  1.390
C17:C18  1.390
C18:C19  1.391
C19:C20  1.390
C10-C2   1.545
C20:C15  1.394
C7-C3    1.527

angle      value (degrees)
C1-C2-C3   114.5
C1-C2-C10  109.0
C3-C2-C10  109.4
C2-C3-C4   119.9
C2-C3-C7   113.5
C4-C3-C7   101.7
C3-C4-C5   102.8
C4-C5-N6   107.8
C5-N6-C7   104.8
N6-C7-C8   115.8
N6-C7-C3   104.4
C8-C7-C3   111.1
C7-C8-C9   108.4
C8-C9-C10  114.1

C[C@@H]1[C@@H]2CCO[C@@]2(S)C[C@@]1(C=O)C(=O)O:

bond     length (Å)
C1-C2    1.523
C2-C3    1.522
C3-C4    1.517
C4-C5    1.556
C5-O6    1.455
O6-C7    1.393
C7-S8    1.861
C7-C9    1.516
C9-C10   1.557
C10-C11  1.513
C11=O12  1.215
C10-C13  1.538
C13=O14  1.201
C13-O15  1.333
C10-C2   1.620
C7-C3    1.513

angle      value (degrees)
C1-C2-C3   117.4
C1-C2-C10  116.5
C3-C2-C10  99.4
C2-C3-C4   131.1
C2-C3-C7   106.9
C4-C3-C7   101.7
C3-C4-C5   99.6
C4-C5-O6   107.9
C5-O6-C7   105.7
O6-C7-S8   109.0
O6-C7-C9   119.3
O6-C7-C3   103.2
S8-C7-C9   110.8
S8-C7-C3   112.3

C[C@@H]1[C@H]2CCO[C@@]2(S)C[C@@]1(C=O)C(=O)O:

bond     length (Å)
C1-C2    1.522
C2-C3    1.540
C3-C4    1.527
C4-C5    1.541
C5-O6    1.442
O6-C7    1.426
C7-S8    1.817
C7-C9    1.513
C9-C10   1.541
C10-C11  1.524
C11=O12  1.207
C10-C13  1.526
C13=O14  1.203
C13-O15  1.338
C10-C2   1.581
C7-C3    1.523

angle      value (degrees)
C1-C2-C3   112.7
C1-C2-C10  115.7
C3-C2-C10  106.1
C2-C3-C4   112.7
C2-C3-C7   103.3
C4-C3-C7   102.9
C3-C4-C5   103.0
C4-C5-O6   106.5
C5-O6-C7   108.3
O6-C7-S8   111.7
O6-C7-C9   108.7
O6-C7-C3   102.6
S8-C7-C9   115.5
S8-C7-C3   111.2